Calculated bonds broken and formed (isolated molecules, 298.15 K, bond dissociation enthalpies in kJ/mol, ±2 kJ/mol)

O=C(O)CC(=O)OCF + ammonia (N) -> NC(=O)CC(=O)O + OCF
Broken: C-O in O=C(O)CC(=O)OCF 396, N-H in ammonia (N) 449
Formed: C-N in NC(=O)CC(=O)O 427, O-H in OCF 436
ΔH = 845 - 863 = -18 kJ/mol

NC(=O)CS(N)(=O)=O + hydrogen sulfide (S) -> NS(=O)(=O)CS + formamide (NC=O)
Broken: C-C in NC(=O)CS(N)(=O)=O 373, S-H in hydrogen sulfide (S) 380
Formed: C-S in NS(=O)(=O)CS 319, C-H in formamide (NC=O) 393
ΔH = 753 - 712 = 41 kJ/mol

C=CCN=CCF + hydrogen fluoride (F) -> fluorine (FF) + C=CCN=CC
Broken: F-C in C=CCN=CCF 416, F-H in hydrogen fluoride (F) 570
Formed: F-F in fluorine (FF) 160, C-H in C=CCN=CC 381
ΔH = 986 - 541 = 445 kJ/mol